Tautomeric equilibria, calculated (gas phase, 298.15 K, ±0.5 kcal/mol):

tautomer A: tautomer B; ΔH (A to B) (kcal/mol); ΔG (A to B) (kcal/mol); B at equilibrium (%)
C=NC(O)=CC(F)(F)F: C=NC(=O)CC(F)(F)F; -10.9; -11.6; >99
NCOC(O)=CC1CC1: NCOC(=O)CC1CC1; -25.3; -25.6; >99
CP(C)NC=C(O)O: CP(C)NCC(=O)O; -20.7; -20.8; >99
CSCC(C)OC(O)=CC1CO1: CSCC(C)OC(=O)CC1CO1; -22.2; -22.2; >99
C=C(O)N=C1C=NC2=C1CCC(=S)C2: CC(=O)Nc1c[nH]c2cc(S)ccc12; -62.2; -63.7; >99
C=C(O)Nc1c[nH]c2c1C=CC(=S)C2: CC(=O)Nc1c[nH]c2cc(S)ccc12; -44.0; -45.0; >99
CC(=O)NC1=CN=C2CC(=S)C=CC12: CC(=O)Nc1c[nH]c2cc(S)ccc12; -37.7; -38.4; >99
CC(=O)Nc1c[nH]c2c1C=CC(=S)C2: CC(=O)Nc1c[nH]c2cc(S)ccc12; -19.3; -19.6; >99
O=CC(=O)C(O)C1C=CNC=C1: O=C(CO)C(O)c1ccncc1; -24.4; -24.4; >99
O=C(c1ccncc1)C(O)CO: O=C(CO)C(O)c1ccncc1; 1.1; 0.5; 28
O=C(CO)C(O)=C1C=CNC=C1: O=C(CO)C(O)c1ccncc1; -7.5; -8.3; >99
OCC(O)=C(O)c1ccncc1: O=C(CO)C(O)c1ccncc1; -6.6; -7.1; >99
N=NC1=CNNC=C1Cl: NNc1cnncc1Cl; -32.3; -32.1; >99
NN=c1cn[nH]cc1Cl: NNc1cnncc1Cl; -5.2; -5.0; >99
C=C(O)OOC(=O)CC(C)C: CC(=O)OOC(=O)CC(C)C; -23.3; -24.3; >99
C=CN(C)C=C(O)OC: C=CN(C)CC(=O)OC; -22.8; -23.0; >99
OC1=CCC(Cc2ccccc2)CC1C1CC1: O=C1CCC(Cc2ccccc2)CC1C1CC1; -10.4; -10.9; >99
OC1=C(C2CC2)CC(Cc2ccccc2)CC1: O=C1CCC(Cc2ccccc2)CC1C1CC1; -7.4; -7.6; >99
C=C(O)NCN(C)C(O)=CN: CC(=O)NCN(C)C(=O)CN; -49.6; -51.5; >99
CC(O)=NCN(C)C(O)=CN: CC(=O)NCN(C)C(=O)CN; -32.8; -35.0; >99
C=C(O)NCN(C)C(O)C=N: CC(=O)NCN(C)C(=O)CN; -47.7; -51.2; >99
CC(O)=NCN(C)C(=O)CN: CC(=O)NCN(C)C(=O)CN; -10.6; -12.0; >99
C=C(O)Oc1cc(-c2ccccc2)[nH]n1: CC(=O)Oc1cc(-c2ccccc2)n[nH]1; -22.9; -23.6; >99
C=C(O)Oc1cc(-c2ccccc2)n[nH]1: CC(=O)Oc1cc(-c2ccccc2)n[nH]1; -27.5; -27.7; >99
CC(=O)Oc1cc(-c2ccccc2)[nH]n1: CC(=O)Oc1cc(-c2ccccc2)n[nH]1; 0.3; 0.5; 30